## Bond strengths (calculated, isolated molecules, 298.15 K, machine-learned potential, ±0.5 kcal/mol)

### CC(C)(C)C=CCC(=O)O

bond	radicals formed	bond dissociation enthalpy (kcal/mol)
C-H	CC(C)(C)C=[C]CC(=O)O + [H] (hydrogen atom)	109.6
O-H	CC(C)(C)C=CCC([O])=O + [H] (hydrogen atom)	109.4
C-O	CC(C)(C)C=CC[C]=O + [OH] (hydroxyl radical)	109.0
C-H	CC(C)(C)[C]=CCC(=O)O + [H] (hydrogen atom)	108.3
C-H	[CH2]C(C)(C)C=CCC(=O)O + [H] (hydrogen atom)	102.4
C-C	C[C](C)C (tert-butyl radical) + [CH]=CCC(=O)O	98.5
C-C	[CH]=CC(C)(C)C + [CH2]C(=O)O	96.6
C-H	CC(C)(C)C=C[CH]C(=O)O + [H] (hydrogen atom)	80.9
C-C	[CH2]C=CC(C)(C)C + O=[C]O	78.4
C-C	[CH3] (methyl radical) + C[C](C)C=CCC(=O)O	73.8

### CC(C)(C)C=CCF

bond	radicals formed	bond dissociation enthalpy (kcal/mol)
C-H	CC(C)(C)C=[C]CF + [H] (hydrogen atom)	109.8
C-H	CC(C)(C)[C]=CCF + [H] (hydrogen atom)	108.4
C-H	[CH2]C(C)(C)C=CCF + [H] (hydrogen atom)	102.4
C-C	[CH]=CC(C)(C)C + [CH2]F	102.1
C-C	C[C](C)C (tert-butyl radical) + [CH]=CCF	98.9
C-F	[CH2]C=CC(C)(C)C + [F] (fluorine atom)	98.1
C-H	CC(C)(C)C=C[CH]F + [H] (hydrogen atom)	85.0
C-C	[CH3] (methyl radical) + C[C](C)C=CCF	73.1